**Electron affinities of radicals, calculated (isolated molecules, 298.15 K, machine-learned potential, ±0.02 eV)**

radical,anion,electron affinity (eV)
C=CCOC(=O)[CH]c1cccs1,C=CCOC(=O)[CH-]c1cccs1,1.951
C=CCOC(=O)[CH]c1ccccc1,C=CCOC(=O)[CH-]c1ccccc1,2.042
[C]#CC(C=C)OC=N,[C-]#CC(C=C)OC=N,3.480